**Geometry of CC(=O)CC[P@@H]C1CC1, C7H13OP, computed (gas phase, Å, at the energy minimum)**

22
CC(=O)CC[P@@H]C1CC1 C7H13OP
H 1.6227 -0.1036 1.6998
H -2.1731 2.2701 0.4096
C -0.7188 -0.6798 -1.5183
P -1.7889 0.9133 0.5132
C 1.5232 -1.8726 -1.1893
C 0.7919 -0.5777 -1.4255
C 0.5566 -0.0068 1.8401
C -1.4431 0.6406 -1.2842
H -1.0661 -1.4604 -0.8358
H -0.9199 -1.0570 -2.5265
H -0.8287 0.9613 3.2696
C -0.1185 1.1693 1.1709
H 1.1591 -2.6457 -1.8661
H 0.5399 1.8319 0.6255
O 1.3774 0.4731 -1.5627
H -2.4111 0.6292 -1.7862
H 1.3192 -2.2116 -0.1726
H 0.0091 -0.9378 1.8937
C 0.0529 1.1322 2.6693
H -0.8517 1.4535 -1.7033
H 2.5912 -1.7298 -1.3193
H 0.7767 1.8080 3.0981

Rotational constants (GHz): 1.832, 1.059, 0.800